Deprotonation enthalpies (calculated, gas phase, 298.15 K, ±0.02 eV)

**[N-]=[N+]=NC(=O)CC=O**

ion formed: atom; deprotonation enthalpy (eV)
- [N-]=[N+]=NC(=O)[CH-]C=O: C; 14.196

**[N-]=[N+]=NC(=O)CCCO**

- [N-]=[N+]=NC(=O)[CH-]CCO: C; 15.019
- [N-]=[N+]=NC(=O)CCC[O-]: O; 15.908